## Geometry and vibrations, calculated (gas phase, Å, at the energy minimum)

### C1CC1[C@@H]1N[C@H]1[C@@H]1CO1, C7H11NO

20
C7H11NO
C 0.380 0.172 -0.203
O -0.857 2.712 0.446
H 2.614 -2.158 -1.481
H 2.742 -1.175 0.055
H 0.629 1.082 -0.736
H 0.556 -3.285 -0.539
H 0.857 1.164 1.502
H -2.840 2.934 -0.285
H 0.741 -2.280 0.981
C -1.553 1.525 0.831
C 0.886 -2.363 -0.085
C 2.108 -1.692 -0.649
H -1.716 1.912 -1.325
C -1.974 2.289 -0.343
H -2.129 1.638 1.743
N 0.589 0.217 1.255
C 0.746 -1.102 -0.885
H -1.344 -0.644 0.894
C -0.778 0.260 0.706
H 0.343 -1.206 -1.884

Harmonic vibrations (cm^-1): 72, 97, 133, 164, 226, 280, 416, 461, 571, 598, 774, 775, 801, 833, 872, 889, 902, 938, 970, 996, 1018, 1055, 1088, 1088, 1109, 1119, 1137, 1150, 1162, 1174, 1184, 1207, 1224, 1245, 1274, 1301, 1358, 1414, 1432, 1461, 1502, 1514, 1529, 3114, 3132, 3144, 3146, 3149, 3152, 3162, 3212, 3236, 3248, 3496
Zero-point energy: 108.2 kcal/mol
Entropy at 298.15 K (vibrations below 60 cm^-1 counted as 60): 380.4 J/(mol K)
Rotational constants (GHz): 4.770, 0.880, 0.863

### C1CC1[C@@H]1N[C@H]1[C@H]1CO1, C7H11NO

20
C7H11NO
H 1.859 0.198 3.344
H 2.369 -0.524 0.377
H -2.664 -0.363 -3.331
H -1.677 1.480 -1.939
C 1.533 -0.196 2.394
C 0.889 0.743 1.414
H 1.155 -1.207 2.411
H 0.696 0.584 -1.370
C -0.210 0.240 -0.886
O -2.601 -0.276 -1.206
C 2.270 0.222 1.152
H 0.812 1.779 1.718
H -0.941 -1.497 -0.152
N -0.050 -1.009 -0.135
C -0.254 0.257 0.592
C -1.462 0.452 -1.665
H -1.238 0.390 1.026
H 3.095 0.910 1.256
H -1.540 -1.572 -2.517
C -2.040 -0.612 -2.483

Harmonic vibrations (cm^-1): 83, 88, 128, 181, 223, 293, 366, 473, 578, 626, 757, 782, 804, 834, 874, 892, 902, 936, 953, 997, 1054, 1056, 1082, 1090, 1108, 1126, 1136, 1142, 1164, 1172, 1183, 1208, 1223, 1247, 1272, 1302, 1351, 1405, 1442, 1461, 1500, 1514, 1533, 3116, 3135, 3138, 3146, 3148, 3149, 3163, 3214, 3235, 3248, 3484
Zero-point energy: 108.2 kcal/mol
Entropy at 298.15 K (vibrations below 60 cm^-1 counted as 60): 379.5 J/(mol K)
Rotational constants (GHz): 5.651, 0.833, 0.823

### CN(C)CNC(=O)OCN, C5H13N3O2

23
C5H13N3O2
H 1.246 0.850 -1.224
C 0.600 1.083 -2.082
O -0.015 -1.812 -0.636
H 2.046 -1.844 3.286
N -0.703 1.585 -1.681
H -1.564 3.164 -0.621
H 0.686 -2.647 3.722
C -0.575 2.793 -0.890
H -1.083 0.586 1.086
C 0.957 -2.515 1.724
H -2.485 1.005 -0.824
H 1.099 1.836 -2.688
H 1.780 -2.484 1.018
H -0.072 3.557 -1.479
H 0.313 -3.357 1.487
H 0.008 2.642 0.031
H -1.606 -0.275 -1.685
H 0.480 0.176 -2.669
N -0.977 0.066 0.235
O 0.177 -1.296 1.560
C -1.502 0.580 -1.022
N 1.440 -2.616 3.051
C -0.250 -1.078 0.298

Harmonic vibrations (cm^-1): 33, 59, 72, 93, 120, 172, 243, 257, 268, 293, 370, 386, 406, 438, 463, 482, 631, 719, 793, 816, 848, 934, 939, 954, 1070, 1072, 1078, 1122, 1125, 1189, 1191, 1236, 1262, 1268, 1325, 1384, 1388, 1408, 1421, 1443, 1465, 1485, 1486, 1500, 1513, 1522, 1527, 1552, 1680, 1780, 2951, 2968, 3071, 3074, 3083, 3098, 3120, 3138, 3143, 3157, 3535, 3624, 3664
Zero-point energy: 125.7 kcal/mol
Entropy at 298.15 K (vibrations below 60 cm^-1 counted as 60): 449.2 J/(mol K)
Rotational constants (GHz): 2.981, 0.591, 0.570

### C[Si](C)(C)c1ccc(C(=O)Nc2cccc(/C=N\O)c2)cn1, C16H19N3O2Si

41
C16H19N3O2Si
C -1.141 2.790 0.072
C 2.017 -2.747 0.502
H -2.484 3.695 -2.757
H -3.367 4.212 2.005
H -0.951 5.832 -1.110
H 0.573 -3.712 -0.754
H 3.767 -6.182 0.668
H 2.170 2.294 0.696
O 2.709 -0.058 1.434
C 3.802 -4.134 1.298
H -1.109 -0.447 0.469
C 0.669 0.779 0.571
O -0.198 -5.426 -1.783
C 2.098 -5.085 -0.130
C -3.226 3.616 -1.962
H -0.879 -5.792 -2.351
H -1.286 6.023 0.614
C 1.667 -0.300 0.853
N 1.310 -1.537 0.396
H -4.059 4.276 -2.210
C 1.624 -6.297 -0.806
N -1.582 1.515 0.145
C -1.729 5.758 -0.348
Si -2.492 4.054 -0.306
H 3.597 -2.041 1.771
H 2.230 -7.183 -0.656
C 3.274 -5.221 0.621
H -4.626 4.590 0.826
C 1.121 2.094 0.528
C -3.779 3.934 1.034
H -3.596 2.590 -1.946
H -2.487 6.508 -0.579
C 3.186 -2.888 1.250
C 1.477 -3.837 -0.182
C -0.695 0.552 0.388
H 0.477 -1.581 -0.166
H 4.709 -4.249 1.874
H 0.535 4.133 0.218
N 0.616 -6.541 -1.559
C 0.208 3.103 0.268
H -4.148 2.911 1.105

Harmonic vibrations (cm^-1): 13, 23, 34, 38, 43, 64, 72, 95, 136, 151, 156, 157, 167, 169, 178, 191, 202, 220, 245, 265, 291, 309, 316, 376, 397, 397, 401, 446, 466, 483, 516, 522, 556, 606, 638, 641, 642, 680, 703, 704, 707, 715, 734, 755, 759, 768, 793, 807, 818, 865, 869, 872, 878, 893, 905, 917, 928, 939, 955, 990, 1003, 1010, 1014, 1044, 1117, 1133, 1141, 1168, 1193, 1198, 1241, 1265, 1285, 1286, 1293, 1295, 1310, 1344, 1354, 1364, 1389, 1396, 1456, 1457, 1462, 1462, 1468, 1471, 1479, 1504, 1522, 1578, 1589, 1631, 1637, 1654, 1692, 1742, 3026, 3029, 3030, 3110, 3110, 3112, 3114, 3120, 3122, 3145, 3167, 3184, 3186, 3202, 3206, 3237, 3257, 3634, 3840
Zero-point energy: 203.1 kcal/mol
Entropy at 298.15 K (vibrations below 60 cm^-1 counted as 60): 670.1 J/(mol K)
Rotational constants (GHz): 0.551, 0.091, 0.080

### OC[C@@H]1CN=NN1, C3H7N3O

14
C3H7N3O
C -1.241 0.701 0.294
H -2.145 0.340 -0.195
N 1.205 0.623 0.233
O -1.230 0.156 1.593
H -0.356 -1.750 0.207
H -1.292 1.794 0.326
H -0.107 -1.669 -1.548
C -0.016 0.275 -0.501
H -0.362 0.349 1.962
C 0.176 -1.235 -0.594
H -0.037 0.742 -1.490
N 1.624 -1.440 -0.374
N 2.144 -0.399 0.055
H 1.637 1.512 0.032

Harmonic vibrations (cm^-1): 94, 152, 280, 308, 456, 527, 605, 648, 740, 876, 903, 929, 967, 993, 998, 1059, 1107, 1134, 1210, 1235, 1309, 1333, 1351, 1396, 1424, 1434, 1489, 1521, 1584, 3012, 3029, 3071, 3099, 3146, 3585, 3785
Zero-point energy: 72.6 kcal/mol
Entropy at 298.15 K (vibrations below 60 cm^-1 counted as 60): 332.8 J/(mol K)
Rotational constants (GHz): 5.459, 2.143, 1.968

### CC(C)[C@@]12CCC[C@@]1(F)N[C@@H](/C=C/c1nnno1)[C@@H](/C=C\Br)C2, C16H22BrFN4O

45
C16H22BrFN4O
H -0.408 -1.339 -2.204
C -1.397 1.814 2.054
Br -3.988 -1.738 1.427
C -1.781 0.485 -0.528
N 3.175 -6.012 0.534
C -0.620 1.476 -0.347
H 1.844 2.395 1.069
C 2.073 -4.306 -0.041
C -1.185 -1.413 1.107
H -1.907 2.732 1.757
N 0.960 -0.305 -0.975
C -0.188 1.542 1.152
C 0.423 -2.688 -0.838
H 1.031 2.532 2.607
C -0.851 2.890 -0.916
H -0.258 -3.504 -1.054
F -0.161 0.914 -2.601
N 3.229 -4.640 0.459
H -0.184 -1.476 1.516
H -1.578 2.847 -1.724
H -2.153 -1.602 -0.740
H -2.019 -2.087 2.946
C -1.347 -0.990 -0.326
H -1.240 3.572 -0.162
H -1.061 1.947 3.082
H 1.949 2.001 -2.467
H 0.959 4.140 -0.845
C -2.169 -1.767 1.928
O 1.297 -5.353 -0.285
H 0.408 3.772 -2.466
H 2.208 2.132 -0.732
N 2.090 -6.468 0.121
C -0.084 -1.321 -1.157
C 0.878 2.575 1.529
C 0.527 3.360 -1.467
H -2.616 0.705 0.133
H -2.124 1.007 2.054
H -2.153 0.579 -1.547
H 0.222 0.567 1.414
H 0.561 3.590 1.292
C 1.627 -2.958 -0.322
H 2.331 -2.179 -0.069
C 1.450 2.119 -1.507
C 0.476 0.985 -1.304
H 1.757 -0.534 -1.559

Harmonic vibrations (cm^-1): 21, 27, 37, 45, 61, 74, 107, 113, 138, 154, 158, 188, 196, 205, 215, 249, 274, 291, 306, 318, 350, 357, 378, 400, 433, 438, 463, 472, 504, 532, 548, 573, 577, 629, 665, 682, 692, 701, 724, 735, 744, 755, 763, 804, 822, 826, 844, 879, 889, 910, 917, 920, 925, 951, 966, 979, 981, 1008, 1014, 1024, 1041, 1047, 1052, 1074, 1088, 1092, 1117, 1142, 1160, 1184, 1192, 1205, 1213, 1225, 1236, 1250, 1263, 1281, 1290, 1297, 1310, 1315, 1321, 1332, 1338, 1352, 1360, 1374, 1383, 1394, 1397, 1405, 1410, 1425, 1431, 1484, 1486, 1492, 1493, 1498, 1512, 1523, 1527, 1543, 1556, 1662, 1714, 3006, 3038, 3039, 3050, 3069, 3080, 3081, 3088, 3090, 3102, 3109, 3115, 3126, 3128, 3147, 3148, 3162, 3166, 3171, 3214, 3231, 3503
Zero-point energy: 233.4 kcal/mol
Entropy at 298.15 K (vibrations below 60 cm^-1 counted as 60): 641.7 J/(mol K)
Rotational constants (GHz): 0.220, 0.148, 0.102